Bond dissociation enthalpy by substituent, calculated (gas phase, 298.15 K, machine-learned potential, ±3 kJ/mol)

| substituent | molecule | product | bond dissociation enthalpy (kJ/mol) |
| --- | --- | --- | --- |
| ethynyl | C#CCOC(=O)Cc1ccccc1 | C#C[CH2] + [O]C(=O)Cc1ccccc1 | 312 |
| vinyl | C=CCOC(=O)Cc1ccccc1 | [CH2]C=C + [O]C(=O)Cc1ccccc1 | 312 |
| cyano | N#CCOC(=O)Cc1ccccc1 | [CH2]C#N + [O]C(=O)Cc1ccccc1 | 320 |
| phenyl | O=C(Cc1ccccc1)OCc1ccccc1 | [O]C(=O)Cc1ccccc1 + [CH2]c1ccccc1 | 324 |
| formyl | O=CCOC(=O)Cc1ccccc1 | [CH2]C=O + [O]C(=O)Cc1ccccc1 | 335 |
| methylthio | CSCOC(=O)Cc1ccccc1 | [CH2]SC + [O]C(=O)Cc1ccccc1 | 343 |
| carboxy | O=C(O)COC(=O)Cc1ccccc1 | [CH2]C(=O)O + [O]C(=O)Cc1ccccc1 | 346 |
| acetyl | CC(=O)COC(=O)Cc1ccccc1 | [CH2]C(C)=O + [O]C(=O)Cc1ccccc1 | 347 |
| mercapto | O=C(Cc1ccccc1)OCS | [O]C(=O)Cc1ccccc1 + [CH2]S | 348 |
| methoxycarbonyl | COC(=O)COC(=O)Cc1ccccc1 | [CH2]C(=O)OC + [O]C(=O)Cc1ccccc1 | 349 |
| chloro | O=C(Cc1ccccc1)OCCl | [O]C(=O)Cc1ccccc1 + [CH2]Cl | 360 |
| carbamoyl | NC(=O)COC(=O)Cc1ccccc1 | [CH2]C(N)=O + [O]C(=O)Cc1ccccc1 | 362 |
| bromo | O=C(Cc1ccccc1)OCBr | [O]C(=O)Cc1ccccc1 + [CH2]Br | 363 |
| dimethylamino | CN(C)COC(=O)Cc1ccccc1 | [CH2]N(C)C + [O]C(=O)Cc1ccccc1 | 363 |
| cyclopropyl | O=C(Cc1ccccc1)OCC1CC1 | [O]C(=O)Cc1ccccc1 + [CH2]C1CC1 | 363 |
| amino | NCOC(=O)Cc1ccccc1 | [CH2]N + [O]C(=O)Cc1ccccc1 | 364 |
| nitro | O=C(Cc1ccccc1)OC[N+](=O)[O-] | [O]C(=O)Cc1ccccc1 + [CH2][N+](=O)[O-] | 366 |
| H | COC(=O)Cc1ccccc1 | [CH3] + [O]C(=O)Cc1ccccc1 | 366 |
| trifluoromethyl | O=C(Cc1ccccc1)OCC(F)(F)F | [O]C(=O)Cc1ccccc1 + [CH2]C(F)(F)F | 368 |
| acetamido | CC(=O)NCOC(=O)Cc1ccccc1 | [CH2]NC(C)=O + [O]C(=O)Cc1ccccc1 | 368 |
| methyl | CCOC(=O)Cc1ccccc1 | [CH2]C + [O]C(=O)Cc1ccccc1 | 375 |
| methylsulfonyl | CS(=O)(=O)COC(=O)Cc1ccccc1 | [CH2]S(C)(=O)=O + [O]C(=O)Cc1ccccc1 | 375 |
| methoxy | COCOC(=O)Cc1ccccc1 | [CH2]OC + [O]C(=O)Cc1ccccc1 | 378 |
| ethyl | CCCOC(=O)Cc1ccccc1 | [CH2]CC + [O]C(=O)Cc1ccccc1 | 378 |
| isopropyl | CC(C)COC(=O)Cc1ccccc1 | [CH2]C(C)C + [O]C(=O)Cc1ccccc1 | 380 |
| allyl | C=CCCOC(=O)Cc1ccccc1 | [CH2]CC=C + [O]C(=O)Cc1ccccc1 | 381 |
| aminomethyl | NCCOC(=O)Cc1ccccc1 | [CH2]CN + [O]C(=O)Cc1ccccc1 | 381 |
| hydroxymethyl | O=C(Cc1ccccc1)OCCO | [O]C(=O)Cc1ccccc1 + [CH2]CO | 382 |
| acetoxy | CC(=O)OCOC(=O)Cc1ccccc1 | [CH2]OC(C)=O + [O]C(=O)Cc1ccccc1 | 383 |
| tert-butyl | CC(C)(C)COC(=O)Cc1ccccc1 | [CH2]C(C)(C)C + [O]C(=O)Cc1ccccc1 | 384 |
| benzyl | O=C(Cc1ccccc1)OCCc1ccccc1 | [O]C(=O)Cc1ccccc1 + [CH2]Cc1ccccc1 | 386 |
| hydroxy | O=C(Cc1ccccc1)OCO | [O]C(=O)Cc1ccccc1 + [CH2]O | 389 |
| fluoro | O=C(Cc1ccccc1)OCF | [O]C(=O)Cc1ccccc1 + [CH2]F | 392 |

| substituent | molecule | product | bond dissociation enthalpy (kJ/mol) |
| --- | --- | --- | --- |
| bromo | O=C(OCCc1ccccc1)c1cccc(Br)c1 | O=[C]OCCc1ccccc1 + Brc1c[c]ccc1 | 450 |
| chloro | O=C(OCCc1ccccc1)c1cccc(Cl)c1 | O=[C]OCCc1ccccc1 + Clc1c[c]ccc1 | 450 |
| fluoro | O=C(OCCc1ccccc1)c1cccc(F)c1 | O=[C]OCCc1ccccc1 + Fc1c[c]ccc1 | 450 |
| H | O=C(OCCc1ccccc1)c1ccccc1 | O=[C]OCCc1ccccc1 + [c]1ccccc1 | 451 |
| methyl | Cc1cccc(C(=O)OCCc2ccccc2)c1 | Cc1c[c]ccc1 + O=[C]OCCc1ccccc1 | 451 |
| amino | Nc1cccc(C(=O)OCCc2ccccc2)c1 | Nc1c[c]ccc1 + O=[C]OCCc1ccccc1 | 451 |
| mercapto | O=C(OCCc1ccccc1)c1cccc(S)c1 | O=[C]OCCc1ccccc1 + Sc1c[c]ccc1 | 451 |
| hydroxy | O=C(OCCc1ccccc1)c1cccc(O)c1 | O=[C]OCCc1ccccc1 + Oc1c[c]ccc1 | 452 |